Reaction enthalpies from bond strengths (calculated, gas phase, 298.15 K, bond dissociation enthalpies in kcal/mol, machine-learned potential, ±0.5 kcal/mol):

CC(C)(C)CC(C=O)=NO + hydrogen chloride (Cl) -> O=CCl + CC(C)(C)CC=NO: ΔH 6.6 kcal/mol
  broken: C-C in CC(C)(C)CC(C=O)=NO 89.9, Cl-H in hydrogen chloride (Cl) 103.0
  formed: C-Cl in O=CCl 82.9, C-H in CC(C)(C)CC=NO 103.4